Proton affinities, calculated (isolated molecules, 298.15 K, ±1.7 kJ/mol)

**C[Si](C)(C)N1CC1**

ion formed: atom | proton affinity (kJ/mol)
- C[Si](C)(C)[NH+]1CC1: N | 965.1

**ClCN1CC1**

- ClC[NH+]1CC1: N | 887.8

**ClN1CC1**

- Cl[NH+]1CC1: N | 843.5